Calculated positions (Å), a relaxed molecule. Atoms in the order of the SMILES, hydrogens last

O=C[C@@H](O)COP(=O)(O)O

atom x y z
O1 -1.787 -2.808 -0.442
C2 -1.581 -1.829 -1.116
C3 -1.168 -0.522 -0.486
O4 -1.160 -0.654 0.915
C5 0.201 -0.105 -1.005
O6 0.547 1.166 -0.473
P7 1.401 1.228 0.876
O8 2.377 0.152 0.974
O9 1.980 2.689 0.843
O10 0.346 1.380 2.022
H11 -1.675 -1.852 -2.211
H12 -1.896 0.245 -0.771
H13 -1.319 -1.590 1.105
H14 0.172 0.003 -2.089
H15 0.955 -0.842 -0.727
H16 2.918 2.672 0.633
H17 -0.312 0.669 1.952

C3 [C@@H]: H12, O4, C5 clockwise seen from C2